# Bond dissociation enthalpies of CC(=O)N1CCC(C)C1, calculated (gas phase, 298.15 K, from a machine-learned potential, ±0.02 eV)

| bond | radicals formed | bond dissociation enthalpy (eV) |
| --- | --- | --- |
| C-C | [CH3] + CC1CCN([C]=O)C1 | 3.793 |
| C-N | C[C]=O + CC1CC[N]C1 | 3.938 |
| C-C | CC(=O)N1C[CH]CC1 + [CH3] | 3.864 |
| C-H | [CH2]C(=O)N1CCC(C)C1 + [H] | 4.273 |
| C-H | CC(=O)N1[CH]CC(C)C1 + [H] | 3.939 |
| C-H | CC(=O)N1C[CH]C(C)C1 + [H] | 4.313 |
| C-H | C[C]1CCN(C(C)=O)C1 + [H] | 4.204 |
| C-H | [CH2]C1CCN(C(C)=O)C1 + [H] | 4.408 |
| C-H | CC(=O)N1[CH]C(C)CC1 + [H] | 3.939 |